# Computed vibrations of N[C@H]1N[C@H]1[C@H]1CO1, C4H8N2O (gas phase, harmonic)

Vibrational wavenumbers, cm⁻¹: 105, 179, 229, 321, 346, 435, 561, 642, 751, 807, 830, 851, 896, 940, 997, 1056, 1100, 1120, 1136, 1164, 1172, 1178, 1225, 1280, 1300, 1312, 1393, 1447, 1500, 1531, 1672, 3119, 3140, 3147, 3176, 3218, 3464, 3519, 3607
Zero-point energy: 79.9 kcal/mol
Entropy at 298.15 K (vibrations below 60 cm^-1 counted as 60): 336.3 J/(mol K)
Rotational constants (GHz): 5.208, 2.231, 1.908